Bond strengths (calculated, gas phase, 298.15 K, some bonds left out, machine-learned potential, ±2 kJ/mol)

**O=[N+]([O-])CC=NCCl**

bond,radicals formed,bond dissociation enthalpy (kJ/mol)
C-C,[CH2][N+](=O)[O-] + [CH]=NCCl,371
C-N,[N]=CC[N+](=O)[O-] + [CH2]Cl,309
C-Cl,[CH2]N=CC[N+](=O)[O-] + [Cl] (chlorine atom),293
C-H,O=[N+]([O-])[CH]C=NCCl + [H] (hydrogen atom),359
C-H,O=[N+]([O-])C[C]=NCCl + [H] (hydrogen atom),417
C-H,O=[N+]([O-])CC=N[CH]Cl + [H] (hydrogen atom),358
C-N,O=[N+][O-] + [CH2]C=NCCl,184

**CCC1CCC(C#N)C1**

bond,radicals formed,bond dissociation enthalpy (kJ/mol)
C-C,[CH3] (methyl radical) + [CH2]C1CCC(C#N)C1,375
C-C,[CH2]C (ethyl radical) + N#CC1C[CH]CC1,357
C-C,CCC1C[CH]CC1 + [C]#N,492
C-H,[CH2]CC1CCC(C#N)C1 + [H] (hydrogen atom),426
C-H,C[CH]C1CCC(C#N)C1 + [H] (hydrogen atom),413
C-H,CC[C]1CCC(C#N)C1 + [H] (hydrogen atom),398
C-H,CCC1[CH]CC(C#N)C1 + [H] (hydrogen atom),405
C-H,CCC1C[CH]C(C#N)C1 + [H] (hydrogen atom),407
C-H,CCC1CC[C](C#N)C1 + [H] (hydrogen atom),366
C-H,CCC1[CH]C(C#N)CC1 + [H] (hydrogen atom),409

**C[Si](C)(C)c1ncc(CCO)cn1**

bond,radicals formed,bond dissociation enthalpy (kJ/mol)
C-Si,[CH3] (methyl radical) + C[Si](C)c1ncc(CCO)cn1,382
C-Si,C[Si](C)C + OCCc1cn[c]nc1,412
C-C,C[Si](C)(C)c1nc[c]cn1 + [CH2]CO,437
C-C,[CH2]c1cnc([Si](C)(C)C)nc1 + [CH2]O,315
C-O,[CH2]Cc1cnc([Si](C)(C)C)nc1 + [OH] (hydroxyl radical),398
C-H,[CH2][Si](C)(C)c1ncc(CCO)cn1 + [H] (hydrogen atom),425
C-H,C[Si](C)(C)c1n[c]c(CCO)cn1 + [H] (hydrogen atom),440
C-H,C[Si](C)(C)c1ncc([CH]CO)cn1 + [H] (hydrogen atom),376
C-H,C[Si](C)(C)c1ncc(C[CH]O)cn1 + [H] (hydrogen atom),400
O-H,C[Si](C)(C)c1ncc(CC[O])cn1 + [H] (hydrogen atom),442

**CS(=O)(=O)CS(=O)(=O)NCC(=O)O**

bond,radicals formed,bond dissociation enthalpy (kJ/mol)
C-S,[CH3] (methyl radical) + O=C(O)CNS(=O)(=O)C[S](=O)=O,314
C-S,C[S](=O)=O + [CH2]S(=O)(=O)NCC(=O)O,299
C-S,[CH2]S(C)(=O)=O + O=C(O)CN[S](=O)=O,313
N-S,CS(=O)(=O)C[S](=O)=O + [NH]CC(=O)O,328
C-N,CS(=O)(=O)CS([NH])(=O)=O + [CH2]C(=O)O,366
C-C,[CH2]NS(=O)(=O)CS(C)(=O)=O + O=[C]O,363
C-O,CS(=O)(=O)CS(=O)(=O)NC[C]=O + [OH] (hydroxyl radical),458
C-H,[CH2]S(=O)(=O)CS(=O)(=O)NCC(=O)O + [H] (hydrogen atom),439
C-H,CS(=O)(=O)[CH]S(=O)(=O)NCC(=O)O + [H] (hydrogen atom),425
N-H,CS(=O)(=O)CS(=O)(=O)[N]CC(=O)O + [H] (hydrogen atom),459
C-H,CS(=O)(=O)CS(=O)(=O)N[CH]C(=O)O + [H] (hydrogen atom),365
O-H,CS(=O)(=O)CS(=O)(=O)NCC([O])=O + [H] (hydrogen atom),472

**COc1ccc2cc(C#N)oc2c1**

bond,radicals formed,bond dissociation enthalpy (kJ/mol)
C-O,[CH3] (methyl radical) + N#Cc1cc2ccc([O])cc2o1,268
C-O,C[O] (methoxy radical) + N#Cc1cc2cc[c]cc2o1,430
C-C,COc1ccc2c[c]oc2c1 + [C]#N,580
C-H,[CH2]Oc1ccc2cc(C#N)oc2c1 + [H] (hydrogen atom),411
C-H,COc1[c]cc2cc(C#N)oc2c1 + [H] (hydrogen atom),477
C-H,COc1c[c]c2cc(C#N)oc2c1 + [H] (hydrogen atom),477
C-H,COc1ccc2[c]c(C#N)oc2c1 + [H] (hydrogen atom),506
C-H,COc1[c]c2oc(C#N)cc2cc1 + [H] (hydrogen atom),485

**CC(C)c1ccc(OC(O)S(N)(=O)=O)c(O)c1**

bond,radicals formed,bond dissociation enthalpy (kJ/mol)
C-C,[CH3] (methyl radical) + C[CH]c1ccc(OC(O)S(N)(=O)=O)c(O)c1,321
C-C,C[CH]C (isopropyl radical) + NS(=O)(=O)C(O)Oc1cc[c]cc1O,423
C-O,CC(C)c1ccc([O])c(O)c1 + NS(=O)(=O)[CH]O,236
C-O,CC(C)c1ccc(O[CH]S(N)(=O)=O)c(O)c1 + [OH] (hydroxyl radical),411
C-S,CC(C)c1ccc(O[CH]O)c(O)c1 + N[S](=O)=O,293
N-S,CC(C)c1ccc(OC(O)[S](=O)=O)c(O)c1 + [NH2] (amino radical),324
C-O,CC(C)c1c[c]c(OC(O)S(N)(=O)=O)cc1 + [OH] (hydroxyl radical),478
C-H,[CH2]C(C)c1ccc(OC(O)S(N)(=O)=O)c(O)c1 + [H] (hydrogen atom),425
C-H,C[C](C)c1ccc(OC(O)S(N)(=O)=O)c(O)c1 + [H] (hydrogen atom),364
C-H,CC(C)c1[c]cc(OC(O)S(N)(=O)=O)c(O)c1 + [H] (hydrogen atom),473
C-H,CC(C)c1c[c]c(OC(O)S(N)(=O)=O)c(O)c1 + [H] (hydrogen atom),477
C-H,CC(C)c1ccc(O[C](O)S(N)(=O)=O)c(O)c1 + [H] (hydrogen atom),403
N-H,CC(C)c1ccc(OC(O)S([NH])(=O)=O)c(O)c1 + [H] (hydrogen atom),454
O-H,CC(C)c1ccc(OC(O)S(N)(=O)=O)c([O])c1 + [H] (hydrogen atom),357
C-H,CC(C)c1[c]c(O)c(OC(O)S(N)(=O)=O)cc1 + [H] (hydrogen atom),478

**NCc1ncns1**

bond,radicals formed,bond dissociation enthalpy (kJ/mol)
C-N,[NH2] (amino radical) + [CH2]c1ncns1,309
C-C,[CH2]N + [c]1ncns1,409
N-H,[NH]Cc1ncns1 + [H] (hydrogen atom),416
C-H,N[CH]c1ncns1 + [H] (hydrogen atom),317
C-H,NCc1n[c]ns1 + [H] (hydrogen atom),474

**CC(=O)c1nc(-c2ccccc2)co1**

bond,radicals formed,bond dissociation enthalpy (kJ/mol)
C-C,[CH3] (methyl radical) + O=[C]c1nc(-c2ccccc2)co1,373
C-C,C[C]=O (acetyl radical) + [c]1nc(-c2ccccc2)co1,432
C-C,CC(=O)c1n[c]co1 + [c]1ccccc1 (phenyl radical),528
C-H,[CH2]C(=O)c1nc(-c2ccccc2)co1 + [H] (hydrogen atom),401
C-H,CC(=O)c1nc(-c2[c]cccc2)co1 + [H] (hydrogen atom),470
C-H,CC(=O)c1nc(-c2c[c]ccc2)co1 + [H] (hydrogen atom),472
C-H,CC(=O)c1nc(-c2cc[c]cc2)co1 + [H] (hydrogen atom),473
C-H,CC(=O)c1nc(-c2ccccc2)[c]o1 + [H] (hydrogen atom),506